# Bond dissociation enthalpies (computed, gas phase, 298.15 K, from a machine-learned potential, ±0.03 eV)

## COc1cc2cccc(C(C)C)c2[nH]1

bond: radicals formed; bond dissociation enthalpy (eV)
C-H: COc1[c]c2cccc(C(C)C)c2[nH]1 + hydrogen atom, [H]; 5.223
C-H: COc1cc2[c]ccc(C(C)C)c2[nH]1 + hydrogen atom, [H]; 4.910
C-H: COc1cc2c[c]cc(C(C)C)c2[nH]1 + hydrogen atom, [H]; 4.886
C-H: COc1cc2cc[c]c(C(C)C)c2[nH]1 + hydrogen atom, [H]; 4.871
C-O: methoxy radical, C[O] + CC(C)c1cccc2c[c][nH]c12; 4.701
C-C: COc1cc2ccc[c]c2[nH]1 + isopropyl radical, C[CH]C; 4.386
C-H: [CH2]C(C)c1cccc2cc(OC)[nH]c12 + hydrogen atom, [H]; 4.339
C-H: [CH2]Oc1cc2cccc(C(C)C)c2[nH]1 + hydrogen atom, [H]; 4.290
C-H: COc1cc2cccc([C](C)C)c2[nH]1 + hydrogen atom, [H]; 3.779
N-H: COC1=Cc2cccc(C(C)C)c2[N]1 + hydrogen atom, [H]; 3.567
C-C: C[CH]c1cccc2cc(OC)[nH]c12 + methyl radical, [CH3]; 3.271
C-O: methyl radical, [CH3] + CC(C)c1cccc2cc([O])[nH]c12; 2.058

## COc1cc2cccc(C(F)(F)F)c2[nH]1

C-H: COc1[c]c2cccc(C(F)(F)F)c2[nH]1 + hydrogen atom, [H]; 5.247
C-F: COc1cc2cccc([C](F)F)c2[nH]1 + fluorine atom, [F]; 5.165
C-H: COc1cc2cc[c]c(C(F)(F)F)c2[nH]1 + hydrogen atom, [H]; 4.955
C-H: COc1cc2c[c]cc(C(F)(F)F)c2[nH]1 + hydrogen atom, [H]; 4.923
C-H: COc1cc2[c]ccc(C(F)(F)F)c2[nH]1 + hydrogen atom, [H]; 4.914
C-C: COc1cc2ccc[c]c2[nH]1 + F[C](F)F; 4.873
C-O: methoxy radical, C[O] + FC(F)(F)c1cccc2c[c][nH]c12; 4.729
C-H: [CH2]Oc1cc2cccc(C(F)(F)F)c2[nH]1 + hydrogen atom, [H]; 4.306
N-H: COC1=Cc2cccc(C(F)(F)F)c2[N]1 + hydrogen atom, [H]; 3.796
C-O: methyl radical, [CH3] + [O]c1cc2cccc(C(F)(F)F)c2[nH]1; 2.162

## COc1cc2cccc(C3CC3)c2[nH]1

C-H: COc1[c]c2cccc(C3CC3)c2[nH]1 + hydrogen atom, [H]; 5.221
C-C: COc1cc2ccc[c]c2[nH]1 + [CH]1CC1; 4.937
C-H: COc1cc2cc[c]c(C3CC3)c2[nH]1 + hydrogen atom, [H]; 4.913
C-H: COc1cc2[c]ccc(C3CC3)c2[nH]1 + hydrogen atom, [H]; 4.906
C-H: COc1cc2c[c]cc(C3CC3)c2[nH]1 + hydrogen atom, [H]; 4.889
C-H: COc1cc2cccc(C3[CH]C3)c2[nH]1 + hydrogen atom, [H]; 4.728
C-O: methoxy radical, C[O] + [c]1cc2cccc(C3CC3)c2[nH]1; 4.718
C-H: [CH2]Oc1cc2cccc(C3CC3)c2[nH]1 + hydrogen atom, [H]; 4.288
C-H: COc1cc2cccc([C]3CC3)c2[nH]1 + hydrogen atom, [H]; 4.185
N-H: COC1=Cc2cccc(C3CC3)c2[N]1 + hydrogen atom, [H]; 3.610
C-O: methyl radical, [CH3] + [O]c1cc2cccc(C3CC3)c2[nH]1; 2.083

## COc1cc2cccc(Cc3ccccc3)c2[nH]1

C-H: COc1[c]c2cccc(Cc3ccccc3)c2[nH]1 + hydrogen atom, [H]; 5.221
C-H: COc1cc2[c]ccc(Cc3ccccc3)c2[nH]1 + hydrogen atom, [H]; 4.907
C-H: COc1cc2cc[c]c(Cc3ccccc3)c2[nH]1 + hydrogen atom, [H]; 4.903
C-H: COc1cc2cccc(Cc3cc[c]cc3)c2[nH]1 + hydrogen atom, [H]; 4.895
C-H: COc1cc2c[c]cc(Cc3ccccc3)c2[nH]1 + hydrogen atom, [H]; 4.892
C-H: COc1cc2cccc(Cc3[c]cccc3)c2[nH]1 + hydrogen atom, [H]; 4.878
C-H: COc1cc2cccc(Cc3c[c]ccc3)c2[nH]1 + hydrogen atom, [H]; 4.876
C-O: methoxy radical, C[O] + [c]1cc2cccc(Cc3ccccc3)c2[nH]1; 4.717
C-H: [CH2]Oc1cc2cccc(Cc3ccccc3)c2[nH]1 + hydrogen atom, [H]; 4.284
C-C: COc1cc2ccc[c]c2[nH]1 + benzyl radical, [CH2]c1ccccc1; 4.065
C-C: [CH2]c1cccc2cc(OC)[nH]c12 + phenyl radical, [c]1ccccc1; 3.975
N-H: COC1=Cc2cccc(Cc3ccccc3)c2[N]1 + hydrogen atom, [H]; 3.657
C-H: COc1cc2cccc([CH]c3ccccc3)c2[nH]1 + hydrogen atom, [H]; 3.638
C-O: methyl radical, [CH3] + [O]c1cc2cccc(Cc3ccccc3)c2[nH]1; 2.107

## COc1cc2cccc(F)c2[nH]1

C-F: COc1cc2ccc[c]c2[nH]1 + fluorine atom, [F]; 5.469
C-H: COc1[c]c2cccc(F)c2[nH]1 + hydrogen atom, [H]; 5.238
C-H: COc1cc2cc[c]c(F)c2[nH]1 + hydrogen atom, [H]; 5.007
C-H: COc1cc2[c]ccc(F)c2[nH]1 + hydrogen atom, [H]; 4.942
C-H: COc1cc2c[c]cc(F)c2[nH]1 + hydrogen atom, [H]; 4.907
C-O: methoxy radical, C[O] + Fc1cccc2c[c][nH]c12; 4.737
C-H: [CH2]Oc1cc2cccc(F)c2[nH]1 + hydrogen atom, [H]; 4.300
N-H: COC1=Cc2cccc(F)c2[N]1 + hydrogen atom, [H]; 3.685
C-O: methyl radical, [CH3] + [O]c1cc2cccc(F)c2[nH]1; 2.143

## COc1cc2cccc(N(C)C)c2[nH]1

C-H: COc1[c]c2cccc(N(C)C)c2[nH]1 + hydrogen atom, [H]; 5.221
C-H: COc1cc2[c]ccc(N(C)C)c2[nH]1 + hydrogen atom, [H]; 4.924
C-H: COc1cc2cc[c]c(N(C)C)c2[nH]1 + hydrogen atom, [H]; 4.894
C-H: COc1cc2c[c]cc(N(C)C)c2[nH]1 + hydrogen atom, [H]; 4.877
C-O: methoxy radical, C[O] + CN(C)c1cccc2c[c][nH]c12; 4.713
C-H: [CH2]Oc1cc2cccc(N(C)C)c2[nH]1 + hydrogen atom, [H]; 4.286
C-N: COc1cc2ccc[c]c2[nH]1 + C[N]C; 4.126
C-H: [CH2]N(C)c1cccc2cc(OC)[nH]c12 + hydrogen atom, [H]; 3.934
N-H: COC1=Cc2cccc(N(C)C)c2[N]1 + hydrogen atom, [H]; 3.668
C-N: C[N]c1cccc2cc(OC)[nH]c12 + methyl radical, [CH3]; 2.819
C-O: methyl radical, [CH3] + CN(C)c1cccc2cc([O])[nH]c12; 2.095

## COc1cc2cccc(NC(C)=O)c2[nH]1

C-H: COc1[c]c2cccc(NC(C)=O)c2[nH]1 + hydrogen atom, [H]; 5.227
C-H: COc1cc2[c]ccc(NC(C)=O)c2[nH]1 + hydrogen atom, [H]; 4.928
C-H: COc1cc2cc[c]c(NC(C)=O)c2[nH]1 + hydrogen atom, [H]; 4.922
C-H: COc1cc2c[c]cc(NC(C)=O)c2[nH]1 + hydrogen atom, [H]; 4.908
C-N: COc1cc2ccc[c]c2[nH]1 + CC([NH])=O; 4.906
C-O: methoxy radical, C[O] + CC(=O)Nc1cccc2c[c][nH]c12; 4.710
C-H: [CH2]Oc1cc2cccc(NC(C)=O)c2[nH]1 + hydrogen atom, [H]; 4.289
C-H: [CH2]C(=O)Nc1cccc2cc(OC)[nH]c12 + hydrogen atom, [H]; 4.245
N-H: COc1cc2cccc([N]C(C)=O)c2[nH]1 + hydrogen atom, [H]; 3.988
C-C: COc1cc2cccc(N[C]=O)c2[nH]1 + methyl radical, [CH3]; 3.877
N-H: COC1=Cc2cccc(NC(C)=O)c2[N]1 + hydrogen atom, [H]; 3.599
C-N: COc1cc2cccc([NH])c2[nH]1 + acetyl radical, C[C]=O; 3.491
C-O: methyl radical, [CH3] + CC(=O)Nc1cccc2cc([O])[nH]c12; 2.183